## Bond lengths and angles, calculated (isolated molecules, atoms numbered as in the SMILES, hydrogens last)

### CS(=O)(=O)c1cc(-c2ccccc2)ccc1CN

bond	length (Å)
C1-S2	1.767
S2=O3	1.433
S2=O4	1.436
S2-C5	1.773
C5:C6	1.391
C6:C7	1.395
C7-C8	1.478
C8:C9	1.397
C9:C10	1.389
C10:C11	1.391
C11:C12	1.391
C12:C13	1.389
C7:C14	1.395
C14:C15	1.388
C15:C16	1.395
C16-C17	1.515
C17-N18	1.458
C16:C5	1.404
C13:C8	1.397
C1-H19	1.086
C1-H20	1.086
C1-H21	1.088
C6-H22	1.081
C9-H23	1.082
C10-H24	1.081
C11-H25	1.081
C12-H26	1.081
C13-H27	1.082
C14-H28	1.082
C15-H29	1.083
C17-H30	1.087
C17-H31	1.091
N18-H32	1.012
N18-H33	1.012

angle	value (degrees)
C1-S2-O3	107.3
C1-S2-O4	107.9
C1-S2-C5	103.8
O3-S2-O4	119.7
O3-S2-C5	107.9
O4-S2-C5	109.2
S2-C5-C6	115.7
S2-C5-C16	122.4
C6-C5-C16	121.8
C5-C6-C7	120.9
C6-C7-C8	120.7
C6-C7-C14	117.8
C8-C7-C14	121.5
C7-C8-C9	120.7

### CCc1cc(F)nc(N(C)C)c1

bond	length (Å)
C1-C2	1.528
C2-C3	1.502
C3:C4	1.394
C4:C5	1.381
C5-F6	1.338
C5:N7	1.307
N7:C8	1.344
C8-N9	1.371
N9-C10	1.451
N9-C11	1.445
C8:C12	1.407
C12:C3	1.388
C1-H13	1.089
C1-H14	1.089
C1-H15	1.089
C2-H16	1.091
C2-H17	1.090
C4-H18	1.079
C10-H19	1.084
C10-H20	1.087
C10-H21	1.095
C11-H22	1.096
C11-H23	1.089
C11-H24	1.086
C12-H25	1.079

angle	value (degrees)
C1-C2-C3	111.5
C2-C3-C4	120.4
C2-C3-C12	120.6
C4-C3-C12	118.9
C3-C4-C5	116.2
C4-C5-F6	118.1
C4-C5-N7	126.9
F6-C5-N7	115.0
C5-N7-C8	117.1
N7-C8-N9	116.4
N7-C8-C12	121.5
N9-C8-C12	122.1
C8-N9-C10	118.6
C8-N9-C11	118.6

### CC(=O)Nc1cccc(/C=C/CN)c1

bond	length (Å)
C1-C2	1.511
C2=O3	1.216
C2-N4	1.369
N4-C5	1.407
C5:C6	1.400
C6:C7	1.384
C7:C8	1.391
C8:C9	1.395
C9-C10	1.468
C10=C11	1.338
C11-C12	1.498
C12-N13	1.465
C9:C14	1.400
C14:C5	1.390
C1-H15	1.088
C1-H16	1.088
C1-H17	1.086
N4-H18	1.004
C6-H19	1.083
C7-H20	1.081
C8-H21	1.082
C10-H22	1.086
C11-H23	1.086
C12-H24	1.091
C12-H25	1.091
N13-H26	1.012
N13-H27	1.012
C14-H28	1.076

angle	value (degrees)
C1-C2-O3	121.5
C1-C2-N4	114.4
O3-C2-N4	124.1
C2-N4-C5	128.8
N4-C5-C6	116.8
N4-C5-C14	123.1
C6-C5-C14	120.1
C5-C6-C7	119.9
C6-C7-C8	120.2
C7-C8-C9	120.3
C8-C9-C10	118.8
C8-C9-C14	119.5
C10-C9-C14	121.7
C9-C10-C11	126.7

### CC(=O)Nc1cccc(/C=C\CN)c1

bond	length (Å)
C1-C2	1.511
C2=O3	1.215
C2-N4	1.369
N4-C5	1.407
C5:C6	1.394
C6:C7	1.392
C7:C8	1.387
C8:C9	1.399
C9-C10	1.470
C10=C11	1.341
C11-C12	1.499
C12-N13	1.474
C9:C14	1.393
C14:C5	1.396
C1-H15	1.085
C1-H16	1.088
C1-H17	1.090
N4-H18	1.005
C6-H19	1.076
C7-H20	1.081
C8-H21	1.082
C10-H22	1.084
C11-H23	1.084
C12-H24	1.090
C12-H25	1.094
N13-H26	1.012
N13-H27	1.012
C14-H28	1.084

angle	value (degrees)
C1-C2-O3	122.1
C1-C2-N4	113.8
O3-C2-N4	124.1
C2-N4-C5	128.8
N4-C5-C6	123.5
N4-C5-C14	116.2
C6-C5-C14	120.2
C5-C6-C7	118.6
C6-C7-C8	121.4
C7-C8-C9	120.0
C8-C9-C10	119.5
C8-C9-C14	118.8
C10-C9-C14	121.7
C9-C10-C11	127.3